Calculated geometry (gas phase, Å, at the energy minimum)

28
C11H16S
C -0.192 0.269 -0.174
H -2.395 1.542 0.866
H 2.846 -1.796 2.984
S 0.508 -3.163 1.814
H -2.576 0.327 -2.664
C -1.717 -0.067 -2.119
H -1.957 -1.080 -1.799
C -0.273 -1.009 0.386
C 3.156 -1.447 1.998
H -0.895 2.940 -0.642
C -2.601 0.900 0.010
C 2.077 0.388 0.664
H -2.869 -0.087 0.385
H 1.132 1.943 -0.446
C 1.010 0.956 -0.026
H -0.870 -0.122 -2.804
H -2.002 2.612 -1.973
C 0.790 -1.573 1.084
H 3.593 -2.300 1.474
C -1.390 0.838 -0.927
C -1.118 2.245 -1.452
H 1.738 -3.656 1.638
H 3.936 -0.699 2.122
H -3.464 1.302 -0.523
H -1.178 -1.592 0.276
H -0.286 2.257 -2.157
H 2.998 0.948 0.766
C 1.996 -0.874 1.242

Structure: Cc1ccc(C(C)(C)C)cc1S

23
C8H10FNO3
H 0.319 2.514 0.872
C -0.481 -1.332 0.908
H -1.560 -1.365 1.045
C -0.576 2.279 0.297
C -0.101 -1.723 -0.522
O 0.174 3.730 -1.428
C 0.201 -2.194 1.868
H -1.388 2.918 0.640
C -0.300 2.644 -1.152
O -0.979 0.931 0.477
H -0.556 1.938 -3.034
H 2.053 -1.551 -0.614
H 1.299 -3.539 3.323
C 0.040 0.106 0.975
C 1.170 -0.933 -0.773
H -1.071 0.845 -1.775
N -0.652 1.711 -2.062
H 0.333 0.432 1.974
O 1.195 0.130 0.182
H 0.014 -2.795 -0.659
H 1.177 -0.530 -1.784
F -1.103 -1.305 -1.395
C 0.791 -2.909 2.636

Structure: C#C[C@H]1[C@H](OCC(N)=O)OC[C@@H]1F

22
C8H10N2O2
N 0.160 0.631 0.687
C -1.308 -2.072 -0.709
H -1.391 2.504 -0.418
H 0.942 3.727 1.808
O 0.891 -2.261 -1.070
H -0.346 0.306 -0.119
H -2.241 -1.914 -0.198
C -0.077 -1.986 -0.142
C 0.246 -2.533 -2.234
C 0.901 2.649 1.831
C 0.295 2.024 0.818
H 0.150 2.463 -1.275
O 1.250 -0.128 2.557
H 0.872 -2.792 -3.067
H 0.831 -2.319 1.680
C -0.329 2.746 -0.337
H -1.839 -2.588 -2.839
N 0.334 -1.636 1.132
C 0.639 -0.330 1.532
H -0.232 3.819 -0.208
H 1.346 2.115 2.651
C -1.096 -2.425 -2.080

Structure: C=C(C)NC(=O)Nc1ccco1